## Acidities (calculated, gas phase, 298.15 K, from a machine-learned potential, ±0.02 eV)

### CP(C)(=O)c1cccc(N)c1

{"ion_formed": "CP(C)(=O)c1cccc([NH-])c1", "atom": "N", "deprotonation_enthalpy_ev": 15.556}

### Fc1c[nH]c(F)c1

{"ion_formed": "Fc1c[n-]c(F)c1", "atom": "N", "deprotonation_enthalpy_ev": 14.845}

### COC(=O)c1cnccc1NC(C)=O

{"ion_formed": "COC(=O)c1cnccc1[N-]C(C)=O", "atom": "N", "deprotonation_enthalpy_ev": 14.930}
{"ion_formed": "[CH2-]C(=O)Nc1ccncc1C(=O)OC", "atom": "C", "deprotonation_enthalpy_ev": 15.564}